A relaxed molecule: calculated positions (pm); atoms in the order of the SMILES, hydrogens last

## COC/C=C/C=C\C=C/C1CC1

28
COC/C=C/C=C\C=C/C1CC1
C 236.3 -467.2 -18.1
O 154.2 -355.4 6.8
C 67.7 -378.7 115.0
C -18.5 -259.6 140.1
C -14.4 -146.3 68.8
C -100.2 -33.3 98.1
C -102.5 84.5 31.9
C -19.0 119.5 -81.3
C -25.1 237.7 -145.2
C -118.8 347.6 -110.0
C -75.3 490.0 -128.9
C -90.4 434.7 9.8
H 176.5 -555.3 -42.7
H 298.8 -490.2 68.7
H 299.9 -442.4 -102.5
H 4.6 -466.5 94.8
H 125.7 -402.1 205.5
H -88.2 -269.0 222.7
H 56.0 -139.7 -13.0
H -168.2 -45.7 181.6
H -171.8 160.4 65.9
H 52.6 46.2 -116.4
H 41.7 254.6 -228.8
H -223.6 327.5 -128.8
H 25.2 505.7 -165.4
H -148.0 561.8 -163.4
H -0.5 412.9 65.5
H -174.2 468.4 69.1

Double bonds: C4=C5, C6=C7, C8=C9

Angles: C1–O2–C3 111°, O2–C3–C4 111°, C3–C4–C5 125°, C4–C5–C6 122°, C5–C6–C7 126°, C6–C7–C8 126°, C7–C8–C9 124°, C8–C9–C10 124°, C9–C10–C11 119°, C9–C10–C12 120°, C11–C10–C12 60°, C10–C11–C12 60°, C10–C12–C11 60°

C4=C5 E: C3 and C6 on opposite sides
C6=C7 Z: C5 and C8 on the same side
C8=C9 Z: C7 and C10 on the same side